## Geometry (computed, isolated molecules, Å, at the energy minimum)

34
C13H16N4O
C -1.29 3.53 -1.84
N -0.69 -0.62 0.48
N -1.36 -2.28 1.86
H -1.68 -0.63 0.35
C 0.03 0.31 -0.21
C 1.18 -2.97 2.77
H -2.07 -3.78 3.08
H -1.07 4.58 -1.66
H 0.67 1.02 -2.68
C -0.31 -1.62 1.41
H -0.88 2.89 0.19
H 0.15 -4.47 3.95
C 3.17 -2.08 2.23
N 2.22 -1.41 1.52
C -0.41 0.88 -2.59
H 0.52 2.84 -0.88
H -2.37 3.40 -1.73
H 3.10 -3.74 3.65
H 4.21 -1.82 2.12
C -0.56 2.66 -0.83
C 2.59 -3.05 3.00
H 2.32 -0.63 0.88
N -1.08 1.73 -3.56
C -1.17 -3.28 2.76
H -0.62 -0.17 -2.83
H -2.07 1.51 -3.57
O 1.24 0.45 -0.14
C -0.89 3.14 -3.26
H -1.45 3.72 -4.00
C 0.06 -3.67 3.24
C -0.80 1.18 -1.13
H -1.86 0.95 -1.00
H 0.17 3.37 -3.41
C 0.99 -1.92 1.83

Structure: O=C(Nc1nccc2cc[nH]c12)[C@H]1CCCNC1

44
C15H25BrO2S
C -0.17 -2.26 -1.30
C 0.65 1.04 -1.54
H -1.48 0.13 -3.38
C -0.41 0.26 -0.74
C -2.27 1.25 0.81
H 3.94 0.97 2.31
H -3.15 -0.56 -1.37
S -0.04 -0.81 3.31
H -3.04 0.51 0.57
C 0.25 -0.03 0.66
H 0.89 -2.12 -1.53
H -2.53 -1.64 -0.11
C -0.99 -0.98 -1.53
C -0.96 -0.76 -3.06
H -1.43 -1.62 -3.54
C -0.79 -0.31 1.75
H -0.77 3.53 -0.68
C 3.35 0.58 1.47
O 0.85 2.26 -0.83
Br -2.59 1.99 -1.86
H 2.06 -0.95 -0.14
H -2.77 2.19 1.05
H 1.61 0.53 -1.61
H -1.46 -1.13 1.48
H 1.34 1.12 2.99
H 1.16 -1.98 0.96
H 2.93 -1.35 2.29
C 1.54 0.05 3.11
H 2.83 1.42 1.01
C 2.37 -0.48 1.93
C 1.47 -0.96 0.78
H -2.73 -2.22 -1.75
O -1.55 0.87 1.96
H 2.07 -0.07 4.05
H -0.21 2.81 0.84
H -0.27 -2.63 -0.29
H 0.07 -0.72 -3.43
H 4.05 0.18 0.73
H 0.29 1.26 -2.55
C -2.44 -1.35 -1.16
C -0.38 2.63 -0.23
C -1.36 1.45 -0.40
H 0.65 0.95 0.95
H -0.55 -3.03 -1.97

Structure: C[C@H]1CS[C@H]2OC[C@@]3(Br)COC[C@@]3(C(C)(C)C)[C@@H]2C1

57
C20H35FO
H 0.53 0.28 -0.95
C -1.97 3.16 0.85
O 0.26 -1.22 0.43
C 0.48 -4.06 -2.10
H 1.36 -5.50 -0.73
H -0.25 2.98 -1.26
C -2.23 3.29 -2.07
H -2.79 1.86 2.39
H -1.79 5.14 -1.09
H -1.39 0.34 1.37
H -3.11 2.67 -2.28
C -2.28 2.83 2.32
H 0.74 2.43 1.04
C 0.38 1.50 1.49
F 4.00 -5.02 -1.64
H -1.07 3.78 0.85
H 4.49 -2.20 0.93
H -2.64 1.42 -0.19
H 2.99 -3.39 -2.18
H 1.84 -5.68 -2.41
C -0.26 -0.14 -0.31
C 0.92 -2.20 -0.37
C 2.91 -4.17 -1.42
H 1.53 -1.68 -1.12
H -1.86 3.64 -3.03
C 3.11 -3.56 -0.03
H -3.29 4.86 0.83
H 1.21 0.80 1.48
H -0.54 3.82 3.05
H -1.33 2.82 4.25
C 4.22 -2.52 -0.08
C 1.83 -2.98 0.58
C -0.10 -3.11 -1.05
H -3.44 5.03 -1.67
C -1.18 2.41 -1.39
H -0.41 0.79 3.34
H 1.23 -3.78 1.04
H 3.43 -4.39 0.60
H -0.95 1.57 -2.04
C -3.07 4.00 0.20
H 0.82 -3.48 -2.96
H 2.11 -2.31 1.39
H -2.98 3.57 2.70
H -1.08 -0.46 -0.97
H 0.88 1.96 3.54
H 3.90 -1.64 -0.63
H -0.85 -2.49 -1.54
H 5.11 -2.92 -0.56
C -0.01 1.74 2.95
H -0.61 -3.67 -0.27
C -1.03 2.85 3.20
H -0.33 -4.69 -2.46
C 1.63 -4.95 -1.63
H -3.98 3.40 0.13
C -2.64 4.46 -1.19
C -1.68 1.93 -0.02
C -0.77 0.90 0.67

Structure: C[C@H]1C[C@H](OC[C@H]2CCCC[C@@H]3CCCC[C@H]32)CCC[C@@H]1F

57
C20H35FO
H -0.05 -1.47 -0.06
F 5.65 -2.20 1.47
H 2.42 1.09 2.32
H -4.25 -1.80 0.53
C 2.80 -0.77 3.40
C -3.04 -0.34 -2.26
H -1.20 2.00 0.41
C -0.08 -0.39 0.14
H 3.78 -1.11 -0.37
H 5.75 -0.83 2.92
C -0.96 1.81 -0.64
H 0.08 2.14 -0.77
H 2.07 -1.33 3.98
H -5.23 -0.44 1.04
H -3.99 -2.26 -2.04
H 6.80 0.55 1.11
H -6.10 -1.49 -1.06
C -1.87 2.66 -1.54
C -4.29 -1.22 -2.21
H 3.34 -2.45 2.15
C 5.02 -1.17 2.18
H 1.00 0.13 2.61
H -4.81 -1.19 -3.17
C 5.96 0.36 0.44
H 1.92 -1.56 0.94
C 4.71 -0.02 1.24
H -3.59 1.14 0.05
H -5.66 0.19 -1.30
H -1.38 3.63 -1.69
H -0.51 0.11 -1.86
H -4.18 1.50 -2.23
O 1.23 0.14 0.05
H 5.78 1.26 -0.14
C -0.97 0.30 -0.88
C -5.25 -0.80 -1.09
H -2.56 2.87 -3.55
H -1.36 1.61 -3.37
C 2.06 0.07 2.34
C -2.24 2.06 -2.89
H 4.46 0.82 1.88
H -2.34 -0.80 -2.97
C -3.30 0.10 0.22
H -2.17 -1.44 -0.69
H 3.44 0.60 -0.35
H 4.16 -2.41 3.68
C 3.81 -1.78 2.86
H 3.30 -0.10 4.11
C -2.35 -0.37 -0.89
H -0.49 -0.25 1.15
C -4.54 -0.78 0.26
C -3.38 1.04 -2.81
H -2.80 2.89 -1.01
C 3.54 -0.28 0.29
C 2.16 -0.50 0.92
H -3.78 0.89 -3.82
H 6.24 -0.44 -0.24
H -2.79 0.07 1.19

Structure: C[C@H]1C[C@H](OC[C@@H]2CCCC[C@@H]3CCCC[C@@H]32)CCC[C@H]1F

35
C12H19NO3
C -0.10 0.06 -1.04
H -2.36 -3.65 1.38
C 2.72 -2.22 0.05
C -0.79 3.39 0.41
H 3.09 -1.48 0.75
H -2.03 1.37 1.34
H 1.53 0.02 0.28
H -1.40 -2.42 -1.24
C -1.95 -2.37 -0.30
C -1.09 0.96 0.97
C -1.85 -3.69 0.42
H -0.26 -0.43 -2.00
H -0.81 -3.95 0.58
O -1.39 -1.37 0.54
C -0.20 2.05 0.32
C -1.30 4.48 0.45
H -2.99 -2.11 -0.51
C -1.30 -0.12 -0.08
O 1.05 2.00 1.03
H 2.44 -3.13 0.59
H 0.88 1.94 -1.60
H 1.58 4.00 0.87
H 2.28 2.93 -0.37
H 2.85 2.84 1.30
C 1.98 3.00 0.68
C 1.52 -1.76 -0.74
H -2.21 0.08 -0.66
C -0.03 1.57 -1.14
H -0.88 1.94 -1.72
H 3.51 -2.49 -0.65
O 0.97 -2.47 -1.56
H -0.55 0.54 1.82
H -1.74 5.45 0.50
N 1.12 -0.48 -0.49
H -2.31 -4.48 -0.18

Structure: C#C[C@]1(OC)C[C@@H](NC(C)=O)[C@@H](OCC)C1